Tautomers, computed (gas phase, 298.15 K, from a machine-learned potential, ±0.6 kcal/mol)

| tautomer A | tautomer B | ΔH (A to B) (kcal/mol) | ΔG (A to B) (kcal/mol) |
| --- | --- | --- | --- |
| CN(C)CC(=O)N(C)C | CN(C)C=C(O)N(C)C | 18.3 | 19.4 |
| CC(=O)C=Cc1cccc(OC(C)=O)c1 | C=C(O)Oc1cccc(C=CC(C)=O)c1 | 24.5 | 25.0 |
| CC(=O)C=Cc1cccc(OC(C)=O)c1 | C=C(O)C=Cc1cccc(OC(C)=O)c1 | 10.1 | 10.6 |
| CC(=O)C=Cc1cccc(OC(C)=O)c1 | C=C(O)C=Cc1cccc(OC(=C)O)c1 | 35.0 | 36.0 |
| O=C(O)CNc1cccc(F)c1 | OC(O)C=Nc1cccc(F)c1 | 22.4 | 22.3 |
| O=C(O)CNc1cccc(F)c1 | OC(O)=CNc1cccc(F)c1 | 21.6 | 21.7 |